## Proton affinities, computed (isolated molecules, 298.15 K, ±0.02 eV)

### C=Cc1nccc(C(=O)O)n1

{"ion_formed": "C=Cc1nccc(C(=O)O)[nH+]1", "atom": "N", "proton_affinity_ev": 9.346}
{"ion_formed": "C=Cc1nc(C(=O)O)cc[nH+]1", "atom": "N", "proton_affinity_ev": 9.179}
{"ion_formed": "C=Cc1nccc(C(O)=[OH+])n1", "atom": "O", "proton_affinity_ev": 8.537}

### C=Cc1nccc(C(C)C)n1

{"ion_formed": "C=Cc1nccc(C(C)C)[nH+]1", "atom": "N", "proton_affinity_ev": 9.711}
{"ion_formed": "C=Cc1nc(C(C)C)cc[nH+]1", "atom": "N", "proton_affinity_ev": 9.702}

### C=Cc1nccc(C(F)(F)F)n1

{"ion_formed": "C=Cc1nc(C(F)(F)F)cc[nH+]1", "atom": "N", "proton_affinity_ev": 9.112}
{"ion_formed": "C=Cc1nccc(C(F)(F)F)[nH+]1", "atom": "N", "proton_affinity_ev": 9.045}

### C=Cc1nccc(C=O)n1

{"ion_formed": "C=Cc1nccc(C=O)[nH+]1", "atom": "N", "proton_affinity_ev": 9.319}
{"ion_formed": "C=Cc1nc(C=O)cc[nH+]1", "atom": "N", "proton_affinity_ev": 9.242}
{"ion_formed": "C=Cc1nccc(C=[OH+])n1", "atom": "O", "proton_affinity_ev": 8.429}

### C=Cc1nccc(CC)n1

{"ion_formed": "C=Cc1nc(CC)cc[nH+]1", "atom": "N", "proton_affinity_ev": 9.680}
{"ion_formed": "C=Cc1nccc(CC)[nH+]1", "atom": "N", "proton_affinity_ev": 9.677}

### C=Cc1nccc(N(C)C)n1

{"ion_formed": "C=Cc1nc(N(C)C)cc[nH+]1", "atom": "N", "proton_affinity_ev": 10.269}
{"ion_formed": "C=Cc1nccc(N(C)C)[nH+]1", "atom": "N", "proton_affinity_ev": 9.909}
{"ion_formed": "C=Cc1nccc([NH+](C)C)n1", "atom": "N", "proton_affinity_ev": 9.347}